Calculated conformers (gas phase, atoms numbered as in the SMILES, hydrogens last, from a machine-learned potential, ±0.4 kJ/mol)

CC(C)(C)c1cnccc1CCCc1cc2c(s1)NCCC2

{"conformer": "1", "shape": "C1-C2-C5-C6 -3°; C9-C10-C11-C12 72°; C10-C11-C12-C13 172°; C11-C12-C13-C14 -68°; C12-C13-C14-C15 95°", "energy_above_the_lowest_kj_per_mol": 0.0}
{"conformer": "2", "shape": "C1-C2-C5-C6 113°; C9-C10-C11-C12 74°; C10-C11-C12-C13 -174°; C11-C12-C13-C14 60°; C12-C13-C14-C15 -121°", "energy_above_the_lowest_kj_per_mol": 4.5}
{"conformer": "3", "shape": "C1-C2-C5-C6 -4°; C9-C10-C11-C12 74°; C10-C11-C12-C13 -177°; C11-C12-C13-C14 60°; C12-C13-C14-C15 -122°", "energy_above_the_lowest_kj_per_mol": 4.5}
{"conformer": "4", "shape": "C1-C2-C5-C6 -5°; C9-C10-C11-C12 76°; C10-C11-C12-C13 -179°; C11-C12-C13-C14 63°; C12-C13-C14-C15 73°", "energy_above_the_lowest_kj_per_mol": 8.6}
{"conformer": "5", "shape": "C1-C2-C5-C6 5°; C9-C10-C11-C12 -76°; C10-C11-C12-C13 -174°; C11-C12-C13-C14 180°; C12-C13-C14-C15 -95°", "energy_above_the_lowest_kj_per_mol": 9.3}

O=CNS(=O)(=O)[C@@H]1S[C@@H](/C=C/Nc2nnon2)Cc2ncncc21

{"conformer": "1", "shape": "O1-C2-N3-S4 176°; C2-N3-S4-O5 147°; N3-S4-C7-S8 -56°; S8-C9-C10-C11 -112°; C10-C11-N12-C13 0°", "energy_above_the_lowest_kj_per_mol": 0.0}
{"conformer": "2", "shape": "O1-C2-N3-S4 -178°; C2-N3-S4-O5 -157°; N3-S4-C7-S8 -57°; S8-C9-C10-C11 -111°; C10-C11-N12-C13 178°", "energy_above_the_lowest_kj_per_mol": 2.6}
{"conformer": "3", "shape": "O1-C2-N3-S4 1°; C2-N3-S4-O5 -173°; N3-S4-C7-S8 -57°; S8-C9-C10-C11 -113°; C10-C11-N12-C13 175°", "energy_above_the_lowest_kj_per_mol": 8.1}
{"conformer": "4", "shape": "O1-C2-N3-S4 3°; C2-N3-S4-O5 55°; N3-S4-C7-S8 -58°; S8-C9-C10-C11 116°; C10-C11-N12-C13 -179°", "energy_above_the_lowest_kj_per_mol": 11.0}
{"conformer": "5", "shape": "O1-C2-N3-S4 167°; C2-N3-S4-O5 161°; N3-S4-C7-S8 67°; S8-C9-C10-C11 6°; C10-C11-N12-C13 -176°", "energy_above_the_lowest_kj_per_mol": 13.5}

O=CNS(=O)(=O)[C@@H]1S[C@@H](/C=C\Nc2nnon2)Cc2ncncc21

{"conformer": "1", "shape": "O1-C2-N3-S4 22°; C2-N3-S4-O5 153°; N3-S4-C7-S8 87°; S8-C9-C10-C11 -81°; C10-C11-N12-C13 -178°; hydrogen bond N12-H···O1 1.97 Å", "energy_above_the_lowest_kj_per_mol": 0.0}
{"conformer": "2", "shape": "O1-C2-N3-S4 166°; C2-N3-S4-O5 28°; N3-S4-C7-S8 66°; S8-C9-C10-C11 -124°; C10-C11-N12-C13 178°", "energy_above_the_lowest_kj_per_mol": 4.6}
{"conformer": "3", "shape": "O1-C2-N3-S4 -178°; C2-N3-S4-O5 153°; N3-S4-C7-S8 -172°; S8-C9-C10-C11 -30°; C10-C11-N12-C13 175°", "energy_above_the_lowest_kj_per_mol": 7.8}
{"conformer": "4", "shape": "O1-C2-N3-S4 4°; C2-N3-S4-O5 -175°; N3-S4-C7-S8 -52°; S8-C9-C10-C11 -54°; C10-C11-N12-C13 -177°", "energy_above_the_lowest_kj_per_mol": 9.0}